# Enthalpies of isomers, calculated (gas phase, 298.15 K)

## C8H15NO (±0.2 kcal/mol)

isomer,enthalpy above the lowest of these (kcal/mol)
C1CC[C@@H]2CCO[C@@H]2NC1,0.0
C1CC[C@@H]2CCO[C@H]2NC1,3.9

## C13H13N3 (±0.3 kcal/mol)

isomer,enthalpy above the lowest of these (kcal/mol)
NC/C(=C\c1cnccn1)c1ccccc1,0.0
NC/C(=C/c1cnccn1)c1ccccc1,0.4

## C12H11ClS (±0.6 kcal/mol)

isomer,enthalpy above the lowest of these (kcal/mol)
Clc1ccc(CCc2cccs2)cc1,0.0
Cl[C@@H](Cc1ccccc1)c1cccs1,0.0
S[C@H]1C=C[C@H](c2ccc(Cl)cc2)C=C1,17.2
S/C=C/C=C/C=C/c1ccc(Cl)cc1,26.6

## C12H18BFN4O3S (±0.3 kcal/mol)

isomer,enthalpy above the lowest of these (kcal/mol)
O=C(C[C@@H](B(O)O)c1nnc(F)[nH]1)[C@@H]1C[C@H]2CCCS[C@@H]2N1,0.0
O=C(C[C@@H](B(O)O)c1nnc(F)[nH]1)[C@H]1C[C@@H]2CCCS[C@H]2N1,1.6
O=C(C[C@@H](B(O)O)c1nnc(F)[nH]1)[C@@H]1C[C@@H]2CCCS[C@H]2N1,1.8
O=C(C[C@@H](B(O)O)c1nnc(F)[nH]1)[C@@H]1C[C@H]2CCCS[C@H]2N1,4.6

## C6H8F2O4S (±0.2 kcal/mol)

isomer,enthalpy above the lowest of these (kcal/mol)
CS(=O)(=O)/C(O)=C/C(=O)CC(F)F,0.0
CS(=O)(=O)/C(O)=C\C(=O)CC(F)F,6.8

## C19H25NO2 (±0.9 kcal/mol)

isomer,enthalpy above the lowest of these (kcal/mol)
CCOCC(=O)c1c(C(C)(C)C)ccc2ccc(NC)cc12,0.0
COc1ncc(C(C)(C)C(C)(C)C)cc1Oc1ccccc1,1.7
O=[N+]([O-])[C@@H]1C[C@@H]2CC[C@@H]3CCC[C@]3(CCc3ccccc3)[C@@H]21,59.8

## C6H11ClO2 (±0.4 kcal/mol)

isomer,enthalpy above the lowest of these (kcal/mol)
CC(=O)O[C@@H](C)CCCl,0.0
CC(C)OC(=O)CCCl,0.9
CCC(=O)O[C@@H](C)CCl,1.4
CC(=O)OC[C@@H](C)CCl,2.3
COC(=O)C[C@@H](C)CCl,4.3
CCCOC(=O)CCCl,4.9
CC(C)CC(=O)OCCl,5.2
CC[C@@H](C)OC(=O)CCl,5.5
CC(C)COC(=O)CCl,7.8
O=C(CCCl)CCCO,16.0
COC/C=C/[C@@H](O)CCl,42.6
COC/C=C/OCCCl,50.9

## C4H9BO3 (±0.18 kcal/mol)

isomer,enthalpy above the lowest of these (kcal/mol)
CC/C(O)=C/B(O)O,0.0
CC/C(O)=C\B(O)O,5.0